Calculated proton affinities (isolated molecules, 298.15 K, machine-learned potential, ±2 kJ/mol)

OCCC1CCCSC1

| ion formed | atom | proton affinity (kJ/mol) |
| --- | --- | --- |
| OCCC1CCC[SH+]C1 | S | 879.0 |

OCCC1CCNC1

| ion formed | atom | proton affinity (kJ/mol) |
| --- | --- | --- |
| OCCC1CC[NH2+]C1 | N | 985.5 |

OCCC1CCNCC1

| ion formed | atom | proton affinity (kJ/mol) |
| --- | --- | --- |
| OCCC1CC[NH2+]CC1 | N | 964.9 |

OCCC1CCNN1

| ion formed | atom | proton affinity (kJ/mol) |
| --- | --- | --- |
| OCCC1CCN[NH2+]1 | N | 961.4 |
| OCCC1CC[NH2+]N1 | N | 953.8 |

OCCC1CCOCC1

| ion formed | atom | proton affinity (kJ/mol) |
| --- | --- | --- |
| OCCC1CC[OH+]CC1 | O | 879.4 |

OCCC1CCS1

| ion formed | atom | proton affinity (kJ/mol) |
| --- | --- | --- |
| OCCC1CC[SH+]1 | S | 853.9 |
| [OH2+]CCC1CCS1 | O | 849.5 |

OCCC1CCSC1

| ion formed | atom | proton affinity (kJ/mol) |
| --- | --- | --- |
| OCCC1CC[SH+]C1 | S | 872.7 |

OCCC1CCSCC1

| ion formed | atom | proton affinity (kJ/mol) |
| --- | --- | --- |
| OCCC1CC[SH+]CC1 | S | 869.7 |